# Computed reaction thermochemistry (gas phase, 298.15 K, ±0.02 eV)

{"reaction": "N=C(N)CC(N)=O + O (water) ⇌ N (ammonia) + N=C(N)CC(=O)O", "type": "hydrolysis of the C(=O)-N bond", "reaction_enthalpy_ev": 0.056, "gibbs_energy_of_reaction_ev": 0.062}
{"reaction": "N=C(N)CC(N)=O + C (methane) ⇌ CCC(=N)N + NC=O (formamide)", "type": "exchange of groups with methane", "reaction_enthalpy_ev": 0.454, "gibbs_energy_of_reaction_ev": 0.338}
{"reaction": "N=C(N)CC(N)=O + ClCl (chlorine) ⇌ N=C(N)C(Cl)C(N)=O + Cl (hydrogen chloride)", "type": "chlorination of a saturated carbon", "reaction_enthalpy_ev": -1.162, "gibbs_energy_of_reaction_ev": -1.118}
{"reaction": "N=C(N)CC(N)=O + C (methane) ⇌ CC(=N)N + CC(N)=O (acetamide)", "type": "exchange of groups with methane", "reaction_enthalpy_ev": 0.160, "gibbs_energy_of_reaction_ev": 0.001}
{"reaction": "N=C(N)CC(N)=O + [H][H] (hydrogen) ⇌ NC(=O)CC(N)N", "type": "hydrogenation of the C=N bond", "reaction_enthalpy_ev": -0.554, "gibbs_energy_of_reaction_ev": -0.167}
{"reaction": "N#CCCC(=O)NO + O (water) ⇌ NC(=O)CCC(=O)NO", "type": "addition of water to the C≡N bond", "reaction_enthalpy_ev": -0.936, "gibbs_energy_of_reaction_ev": -0.433}
{"reaction": "N#CCCC(=O)NO + O (water) ⇌ N#CCCC(=O)O + NO (hydroxylamine)", "type": "hydrolysis of the C(=O)-N bond", "reaction_enthalpy_ev": 0.097, "gibbs_energy_of_reaction_ev": 0.024}
{"reaction": "N#CCCC(=O)NO + C (methane) ⇌ C#N (hydrogen cyanide) + CCCC(=O)NO", "type": "exchange of groups with methane", "reaction_enthalpy_ev": 0.362, "gibbs_energy_of_reaction_ev": 0.348}
{"reaction": "N#CCCC(=O)NO + C (methane) ⇌ CCCC#N + O=CNO", "type": "exchange of groups with methane", "reaction_enthalpy_ev": 0.348, "gibbs_energy_of_reaction_ev": 0.263}
{"reaction": "N#CCCC(=O)NO + ClCl (chlorine) ⇌ N#CC(Cl)CC(=O)NO + Cl (hydrogen chloride)", "type": "chlorination of a saturated carbon", "reaction_enthalpy_ev": -1.018, "gibbs_energy_of_reaction_ev": -0.995}
{"reaction": "N#CCCC(=O)NO + ClCl (chlorine) ⇌ N#CCC(Cl)C(=O)NO + Cl (hydrogen chloride)", "type": "chlorination of a saturated carbon", "reaction_enthalpy_ev": -1.145, "gibbs_energy_of_reaction_ev": -1.116}
{"reaction": "CS(=O)C1COOO1 + ClCl (chlorine) ⇌ CS(=O)C1OOOC1Cl + Cl (hydrogen chloride)", "type": "chlorination of a saturated carbon", "reaction_enthalpy_ev": -1.181, "gibbs_energy_of_reaction_ev": -1.149}
{"reaction": "CS(=O)C1COOO1 + ClCl (chlorine) ⇌ O=S(CCl)C1COOO1 + Cl (hydrogen chloride)", "type": "chlorination of a saturated carbon", "reaction_enthalpy_ev": -1.024, "gibbs_energy_of_reaction_ev": -0.996}
{"reaction": "NCNC(=O)CC1CC1 + ClCl (chlorine) ⇌ NC(Cl)NC(=O)CC1CC1 + Cl (hydrogen chloride)", "type": "chlorination of a saturated carbon", "reaction_enthalpy_ev": -1.344, "gibbs_energy_of_reaction_ev": -1.321}
{"reaction": "NCNC(=O)CC1CC1 + O (water) ⇌ NCN + O=C(O)CC1CC1 (carboxymethylcyclopropane)", "type": "hydrolysis of the C(=O)-N bond", "reaction_enthalpy_ev": 0.297, "gibbs_energy_of_reaction_ev": 0.245}
{"reaction": "NCNC(=O)CC1CC1 + C (methane) ⇌ CCC1CC1 (ethylcyclopropane) + NCNC=O", "type": "exchange of groups with methane", "reaction_enthalpy_ev": 0.397, "gibbs_energy_of_reaction_ev": 0.300}
{"reaction": "NCNC(=O)CC1CC1 + ClCl (chlorine) ⇌ NCNC(=O)C(Cl)C1CC1 + Cl (hydrogen chloride)", "type": "chlorination of a saturated carbon", "reaction_enthalpy_ev": -1.277, "gibbs_energy_of_reaction_ev": -1.254}
{"reaction": "NCNC(=O)CC1CC1 + [H][H] (hydrogen) ⇌ CCCCC(=O)NCN", "type": "opening of the three-membered ring with hydrogen", "reaction_enthalpy_ev": -1.543, "gibbs_energy_of_reaction_ev": -1.227}
{"reaction": "NCNC(=O)CC1CC1 + [H][H] (hydrogen) ⇌ CC(C)CC(=O)NCN", "type": "opening of the three-membered ring with hydrogen", "reaction_enthalpy_ev": -1.644, "gibbs_energy_of_reaction_ev": -1.305}